**Calculated reaction enthalpies from bond strengths (isolated molecules, 298.15 K, bond dissociation enthalpies in kJ/mol, machine-learned potential, ±2 kJ/mol)**

N#CC(CCl)CC=O + OO (hydrogen peroxide) → N#CC(O)CCl + O=CCO: ΔH -202.8 kJ/mol
  broken: C-C in N#CC(CCl)CC=O 316.5, O-O in OO (hydrogen peroxide) 209.5
  formed: C-O in N#CC(O)CCl 359.3, C-O in O=CCO 369.5

N#CCCCCC=O + S (hydrogen sulfide) → O=CCS + CCCC#N: ΔH 22.3 kJ/mol
  broken: C-C in N#CCCCCC=O 349.1, S-H in S (hydrogen sulfide) 380.5
  formed: C-S in O=CCS 280.8, C-H in CCCC#N 426.5

NC(=O)CCCC=O + Br (hydrogen bromide) → NC(=O)CCBr + CC=O (acetaldehyde): ΔH 20.0 kJ/mol
  broken: C-C in NC(=O)CCCC=O 350.7, Br-H in Br (hydrogen bromide) 364.7
  formed: C-Br in NC(=O)CCBr 296.8, C-H in CC=O (acetaldehyde) 398.6

NC(CCl)CC=O + N (ammonia) → NC(=O)CC(N)CCl + [H][H] (hydrogen): ΔH -30.4 kJ/mol
  broken: C-H in NC(CCl)CC=O 375.9, N-H in N (ammonia) 448.6
  formed: C-N in NC(=O)CC(N)CCl 419.5, H-H in [H][H] (hydrogen) 435.4